# Computed conformers (gas phase, atoms numbered as in the SMILES, hydrogens last, from a machine-learned potential, ±0.4 kJ/mol)

## NCc1ccnc(Cc2nnns2)n1

conformer	shape	ΔE (kJ/mol)
1	H15-N1-C2-C3 164°; N1-C2-C3-C4 -14°; N6-C7-C8-C9 42°; C7-C8-C9-N10 147°	0.0
2	H15-N1-C2-C3 -165°; N1-C2-C3-C4 15°; N6-C7-C8-C9 -34°; C7-C8-C9-N10 -154°	0.0
3	H15-N1-C2-C3 -162°; N1-C2-C3-C4 13°; N6-C7-C8-C9 40°; C7-C8-C9-N10 148°	0.1
4	H15-N1-C2-C3 -65°; N1-C2-C3-C4 146°; N6-C7-C8-C9 26°; C7-C8-C9-N10 159°	2.5
5	H15-N1-C2-C3 55°; N1-C2-C3-C4 160°; N6-C7-C8-C9 -136°; C7-C8-C9-N10 147°	2.6

## CC(=O)O[C@@H]1CC[C@H](C#N)C1=O

conformer	shape	ΔE (kJ/mol)
1	C1-C2-O4-C5 179°; C2-O4-C5-C6 69°	0.0
2	C1-C2-O4-C5 -179°; C2-O4-C5-C6 -85°	0.6
3	C1-C2-O4-C5 178°; C2-O4-C5-C6 71°	2.0
4	C1-C2-O4-C5 -179°; C2-O4-C5-C6 -85°	2.8
5	C1-C2-O4-C5 -176°; C2-O4-C5-C6 -136°	5.3

## O=C(Nc1ccccn1)[C@@H]1CS[C@@H]2CCC[C@@H]2C1

conformer	shape	ΔE (kJ/mol)
1	O1-C2-N3-C4 0°; C2-N3-C4-C5 1°; O1-C2-C10-C11 61°; C2 on C10 equatorial; C14 on C13 axial; C16 on C17 equatorial	0.0
2	O1-C2-N3-C4 3°; C2-N3-C4-C5 -3°; O1-C2-C10-C11 32°; C2 on C10 equatorial; C14 on C13 axial; C16 on C17 equatorial	0.7
3	O1-C2-N3-C4 0°; C2-N3-C4-C5 1°; O1-C2-C10-C11 -123°; C2 on C10 equatorial; C14 on C13 axial; C16 on C17 equatorial	7.1
4	O1-C2-N3-C4 0°; C2-N3-C4-C5 3°; O1-C2-C10-C11 -126°	8.3

## O=C(Nc1ccccn1)[C@@H]1CS[C@H]2CCC[C@@H]2C1

conformer	shape	ΔE (kJ/mol)
1	O1-C2-N3-C4 1°; C2-N3-C4-C5 0°; O1-C2-C10-C11 68°; C2 on C10 equatorial; C14 on C13 equatorial; C16 on C17 equatorial	0.0
2	O1-C2-N3-C4 1°; C2-N3-C4-C5 -2°; O1-C2-C10-C11 52°; C2 on C10 equatorial; C14 on C13 equatorial; C16 on C17 equatorial	0.1
3	O1-C2-N3-C4 0°; C2-N3-C4-C5 0°; O1-C2-C10-C11 -115°; C2 on C10 equatorial; C14 on C13 equatorial; C16 on C17 equatorial	6.5
4	O1-C2-N3-C4 -175°; C2-N3-C4-C5 179°; O1-C2-C10-C11 20°; C2 on C10 equatorial; C14 on C13 equatorial; C16 on C17 equatorial	17.4

## O=C(Nc1ccccn1)[C@@H]1CS[C@H]2CCC[C@H]2C1

conformer	shape	ΔE (kJ/mol)
1	O1-C2-N3-C4 0°; C2-N3-C4-C5 0°; O1-C2-C10-C11 57°; C2 on C10 equatorial; C14 on C13 equatorial; C16 on C17 axial	0.0
2	O1-C2-N3-C4 3°; C2-N3-C4-C5 -1°; O1-C2-C10-C11 44°; C2 on C10 equatorial; C14 on C13 equatorial; C16 on C17 axial	0.1
3	O1-C2-N3-C4 -1°; C2-N3-C4-C5 3°; O1-C2-C10-C11 -118°; C2 on C10 equatorial; C14 on C13 equatorial; C16 on C17 axial	7.0
4	O1-C2-N3-C4 2°; C2-N3-C4-C5 -5°; O1-C2-C10-C11 15°	10.8
5	O1-C2-N3-C4 -1°; C2-N3-C4-C5 2°; O1-C2-C10-C11 -126°	11.5